Reaction thermochemistry (calculated, gas phase, 298.15 K, from a machine-learned potential, ±0.7 kcal/mol):

reaction: type, ΔH (kcal/mol), Gibbs energy of reaction (kcal/mol)
- O=C(O)c1ccc(C2CC2)[nH]1 + [H][H] -> CCCc1ccc(C(=O)O)[nH]1: opening of the three-membered ring with hydrogen, -36.2, -28.4
- O=C(O)c1ccc(C2CC2)[nH]1 + CN -> CNC(=O)c1ccc(C2CC2)[nH]1 + O: condensation of the acid with methylamine, -6.5, -6.4
- O=C(O)c1ccc(C2CC2)[nH]1 + O[N+](=O)[O-] -> O=C(O)c1cc([N+](=O)[O-])c(C2CC2)[nH]1 + O: nitration of the aromatic ring with nitric acid, -29.8, -28.4
- O=C(O)c1ccc(C2CC2)[nH]1 + ClCl -> O=C(O)c1ccc(C2(Cl)CC2)[nH]1 + Cl: chlorination of a saturated carbon, -28.4, -27.6
- O=C(O)c1ccc(C2CC2)[nH]1 + ClCl -> O=C(O)c1[nH]c(C2CC2)cc1Cl + Cl: chlorination of the aromatic ring, -25.6, -25.1
- O=C(O)c1ccc(C2CC2)[nH]1 + [H][H] -> CC(C)c1ccc(C(=O)O)[nH]1: opening of the three-membered ring with hydrogen, -37.1, -29.2
- O=C(O)c1ccc(C2CC2)[nH]1 + C -> Cc1ccc(C2CC2)[nH]1 + O=CO: exchange of groups with methane, 13.6, 11.0
- O=C(O)c1ccc(C2CC2)[nH]1 + ClCl -> O=C(O)c1ccc(C2CC2Cl)[nH]1 + Cl: chlorination of a saturated carbon, -27.9, -27.4
- O=C(O)c1ccc(CCl)[nH]1 + C -> CCl + Cc1ccc(C(=O)O)[nH]1: exchange of groups with methane, 2.2, 0.6
- O=C(O)c1ccc(CCl)[nH]1 + ClCl -> O=C(O)c1[nH]c(CCl)cc1Cl + Cl: chlorination of the aromatic ring, -25.1, -24.6
- O=C(O)c1ccc(CCl)[nH]1 + C -> Cc1ccc(CCl)[nH]1 + O=CO: exchange of groups with methane, 12.0, 9.4
- O=C(O)c1ccc(CCl)[nH]1 -> ClCc1ccc[nH]1 + O=C=O: loss of carbon dioxide, -0.9, -11.8
- O=C(O)c1ccc(CCl)[nH]1 + CN -> CNC(=O)c1ccc(CCl)[nH]1 + O: condensation of the acid with methylamine, -6.9, -6.7
- O=C(O)c1ccc(CCl)[nH]1 + ClCl -> O=C(O)c1ccc(C(Cl)Cl)[nH]1 + Cl: chlorination of a saturated carbon, -25.5, -24.7
- O=C(O)c1ccc(CCl)[nH]1 + O[N+](=O)[O-] -> O=C(O)c1[nH]c(CCl)cc1[N+](=O)[O-] + O: nitration of the aromatic ring with nitric acid, -27.6, -25.3
- O=C(O)c1ccc(CCl)[nH]1 + O -> O=C(O)c1ccc(CO)[nH]1 + Cl: exchange of chlorine for hydroxyl, 5.0, 5.4
- O=C(O)c1ccc(F)[nH]1 + O[N+](=O)[O-] -> O=C(O)c1[nH]c(F)cc1[N+](=O)[O-] + O: nitration of the aromatic ring with nitric acid, -26.6, -24.4
- O=C(O)c1ccc(F)[nH]1 -> Fc1ccc[nH]1 + O=C=O: loss of carbon dioxide, -0.1, -10.9
- O=C(O)c1ccc(F)[nH]1 + ClCl -> O=C(O)c1[nH]c(F)cc1Cl + Cl: chlorination of the aromatic ring, -24.9, -24.4
- O=C(O)c1ccc(F)[nH]1 + CO -> COC(=O)c1ccc(F)[nH]1 + O: esterification with methanol, -4.8, -3.7
- O=C(O)c1ccc(F)[nH]1 + C -> Cc1ccc(F)[nH]1 + O=CO: exchange of groups with methane, 13.2, 10.6
- O=C(O)c1ccc(F)[nH]1 + O[N+](=O)[O-] -> O=C(O)c1cc([N+](=O)[O-])c(F)[nH]1 + O: nitration of the aromatic ring with nitric acid, -25.0, -23.8
- O=C(O)c1ccc(F)[nH]1 + ClCl -> O=C(O)c1cc(Cl)c(F)[nH]1 + Cl: chlorination of the aromatic ring, -24.5, -24.1
- O=C(O)c1ccc(F)[nH]1 + CN -> CNC(=O)c1ccc(F)[nH]1 + O: condensation of the acid with methylamine, -6.6, -6.5